Bond strengths of OC1CCN(S)C1, computed (gas phase, 298.15 K, ±1.8 kJ/mol)

bond	radicals formed	bond dissociation enthalpy (kJ/mol)
C-O	[OH] (hydroxyl radical) + SN1C[CH]CC1	395
N-S	OC1CC[N]C1 + [SH] (sulfanyl radical)	253
O-H	[O]C1CCN(S)C1 + [H] (hydrogen atom)	445
C-H	O[C]1CCN(S)C1 + [H] (hydrogen atom)	402
C-H	OC1[CH]CN(S)C1 + [H] (hydrogen atom)	412
C-H	OC1C[CH]N(S)C1 + [H] (hydrogen atom)	386
S-H	OC1CCN([S])C1 + [H] (hydrogen atom)	290
C-H	OC1[CH]N(S)CC1 + [H] (hydrogen atom)	392